Enthalpies of isomers (computed, isolated molecules, 298.15 K, ±1 kJ/mol)

C12H15Cl:

isomer	ΔH relative to the lowest isomer listed (kJ/mol)
Cl[C@@H]1CC[C@@H](c2ccccc2)CC1	0
Cl[C@@H]1CC[C@H](c2ccccc2)CC1	0

C14H19N:

isomer	ΔH relative to the lowest isomer listed (kJ/mol)
C/N=C(/CC1CCC1)c1ccc(C)cc1	0
C/N=C(\CC1CCC1)c1ccc(C)cc1	0

C5H9BO4:

isomer	ΔH relative to the lowest isomer listed (kJ/mol)
O=C(O)CC/C=C/B(O)O	0
O=C(O)CC/C=C\B(O)O	6